## Computed heats of reaction (isolated molecules, 298.15 K, machine-learned potential, ±3 kJ/mol)

| reaction | heat of reaction (kJ/mol) | ΔG (kJ/mol) | log10 K |
| --- | --- | --- | --- |
| Cc1cc[nH]c(=O)c1 + O[N+](=O)[O-] -> Cc1cc[nH]c(=O)c1[N+](=O)[O-] + O | -97 | -94 | 16.5 |
| CC(C)(N)CC#N + C -> CC#N + CC(C)(C)N | 13 | 8 | -1.4 |
| CP(C)(=O)C1CCCO1 + ClCl -> CP(C)(=O)C1CCC(Cl)O1 + Cl | -147 | -142 | 24.8 |
| COc1cscc1O + ClCl -> Oc1cscc1OCCl + Cl | -123 | -120 | 21.1 |